Tautomers, computed (gas phase, 298.15 K, from a machine-learned potential, ±3 kJ/mol):

tautomer A: tautomer B | ΔH (A to B) (kJ/mol) | ΔG (A to B) (kJ/mol)
CC(=O)c1cccc(NC(=O)CC#N)c1: C=C(O)c1cccc(N=C(O)CC#N)c1 | 106.8 | 108.5
CC(=O)c1cccc(NC(=O)CC#N)c1: C=C(O)c1cccc(NC(=O)CC#N)c1 | 50.9 | 52.2
CC(=O)c1cccc(NC(=O)CC#N)c1: CC(=O)c1cccc(NC(O)=CC#N)c1 | 63.7 | 64.6
CC(=O)c1cccc(NC(=O)CC#N)c1: C=C(O)c1cccc(NC(O)=CC#N)c1 | 113.3 | 115.0